# Acidities (calculated, gas phase, 298.15 K, ±2 kJ/mol)

## NNC1COSC1

ion formed,atom,deprotonation enthalpy (kJ/mol)
N[N-]C1COSC1,N,1587.5
[NH-]NC1COSC1,N,1609.6

## NNC1CSCC1Nc1nc(C(=O)CC(=O)O)no1

ion formed,atom,deprotonation enthalpy (kJ/mol)
NNC1CSCC1Nc1nc(C(=O)CC(=O)[O-])no1,O,1364.1
NNC1CSCC1[N-]c1nc(C(=O)CC(=O)O)no1,N,1366.3
NNC1CSCC1Nc1nc(C(=O)[CH-]C(=O)O)no1,C,1383.8

## NNC1CSCCCN1

ion formed,atom,deprotonation enthalpy (kJ/mol)
NNC1CSCCC[N-]1,N,1576.4
N[N-]C1CSCCCN1,N,1594.3
[NH-]NC1CSCCCN1,N,1625.0

## NNC1Cc2nonc21

ion formed,atom,deprotonation enthalpy (kJ/mol)
[NH-]NC1Cc2nonc21,N,1580.0

## NNC1NCCC(C(=O)O)CS1

ion formed,atom,deprotonation enthalpy (kJ/mol)
NNC1NCCC(C(=O)[O-])CS1,O,1420.6
NNC1NCC[C-](C(=O)O)CS1,C,1499.2
[NH-]NC1NCCC(C(=O)O)CS1,N,1608.4

## NNC1NCCN1

ion formed,atom,deprotonation enthalpy (kJ/mol)
NNC1[N-]CCN1,N,1580.2
[NH-]NC1NCCN1,N,1604.5
N[N-]C1NCCN1,N,1606.6

## NNC1OCSC1NO

ion formed,atom,deprotonation enthalpy (kJ/mol)
NNC1OCSC1N[O-],O,1513.7
[NH-]NC1OCSC1NO,N,1601.9

## NNC1SCOC1C=O

ion formed,atom,deprotonation enthalpy (kJ/mol)
NNC1SCO[C-]1C=O,C,1469.7
[NH-]NC1SCOC1C=O,N,1577.1

## NNC1c2nn[nH]c2CCC(OC(F)(F)F)C1NO

ion formed,atom,deprotonation enthalpy (kJ/mol)
NNC1c2nn[n-]c2CCC(OC(F)(F)F)C1NO,N,1369.9
NNC1c2nn[nH]c2CCC(OC(F)(F)F)C1N[O-],O,1515.2
NNC1c2nn[nH]c2CCC(OC(F)(F)F)C1[N-]O,N,1546.0

## NNC=CN1CSC(CCO)(NC(=O)n2cnnn2)C1

ion formed,atom,deprotonation enthalpy (kJ/mol)
NNC=CN1CSC(CCO)([N-]C(=O)n2cnnn2)C1,N,1357.6
N[N-]C=CN1CSC(CCO)(NC(=O)n2cnnn2)C1,N,1450.7
[NH-]NC=CN1CSC(CCO)(NC(=O)n2cnnn2)C1,N,1581.0

## NNCC(=O)N(B(O)O)c1nc(C=O)c(C(=O)O)o1

ion formed,atom,deprotonation enthalpy (kJ/mol)
NNCC(=O)N(B(O)O)c1nc(C=O)c(C(=O)[O-])o1,O,1313.3
NN[CH-]C(=O)N(B(O)O)c1nc(C=O)c(C(=O)O)o1,C,1414.9
NNCC(=O)N(B([O-])O)c1nc(C=O)c(C(=O)O)o1,O,1429.2
N[N-]CC(=O)N(B(O)O)c1nc(C=O)c(C(=O)O)o1,N,1496.1
[NH-]NCC(=O)N(B(O)O)c1nc(C=O)c(C(=O)O)o1,N,1497.4

## NNCC(=O)c1cncs1

ion formed,atom,deprotonation enthalpy (kJ/mol)
NN[CH-]C(=O)c1cncs1,C,1462.6
N[N-]CC(=O)c1cncs1,N,1528.2
[NH-]NCC(=O)c1cncs1,N,1568.0